# Conformers of CN(C)[C@]1(/C=N\C2CCCC2)CCC[C@]2(S(N)(=O)=O)CCS[C@@H]21, calculated (isolated molecules, atoms numbered as in the SMILES, hydrogens last, ±0.4 kJ/mol)

| conformer | shape | energy above the lowest (kJ/mol) |
| --- | --- | --- |
| 1 | C1-N2-C4-C5 -66°; N2-C4-C5-N6 -66°; C5-N6-C7-C8 -110°; C14-C15-S16-N17 41°; C15-S16-N17-H46 -131°; N2 on C4 equatorial; C5 on C4 axial; S16 on C15 axial; C20 on C15 equatorial; S22 on C23 axial | 0.0 |
| 2 | C1-N2-C4-C5 158°; N2-C4-C5-N6 -66°; C5-N6-C7-C8 -110°; C14-C15-S16-N17 41°; C15-S16-N17-H46 -130°; N2 on C4 equatorial; C5 on C4 axial; S16 on C15 axial; C20 on C15 equatorial; S22 on C23 axial | 0.1 |
| 3 | C1-N2-C4-C5 -68°; N2-C4-C5-N6 -81°; C5-N6-C7-C8 79°; C14-C15-S16-N17 -72°; C15-S16-N17-H46 -107°; N2 on C4 equatorial; C5 on C4 axial; S16 on C15 axial; C20 on C15 equatorial; S22 on C23 axial | 16.1 |
| 4 | C1-N2-C4-C5 155°; N2-C4-C5-N6 -79°; C5-N6-C7-C8 -164°; C14-C15-S16-N17 171°; C15-S16-N17-H46 118°; N2 on C4 equatorial; C5 on C4 axial; S16 on C15 axial; C20 on C15 equatorial; S22 on C23 axial | 20.2 |
| 5 | C1-N2-C4-C5 -61°; N2-C4-C5-N6 -58°; C5-N6-C7-C8 -118°; C14-C15-S16-N17 -65°; C15-S16-N17-H46 -109° | 21.6 |